## Computed electron affinities of radicals (gas phase, 298.15 K, ±2 kJ/mol)

radical	anion	electron affinity (kJ/mol)
Cc1nc(C[NH])cs1	Cc1nc(C[NH-])cs1	84.9
[O]CCc1cncnn1	[O-]CCc1cncnn1	247.8